Isomers (calculated, isolated molecules, 298.15 K)

C14H21N3O5 (±1.3 kJ/mol)

| isomer | enthalpy above the lowest of these (kJ/mol) |
| --- | --- |
| C/C=C(/c1n[nH]c(C(C)(C)C(=O)O)n1)[C@@](CO)(OC)C(C)=O | 8 |
| C/C=C(\c1n[nH]c(C(C)(C)C(=O)O)n1)[C@@](CO)(OC)C(C)=O | 0 |

C11H17N3O (±3 kJ/mol)

| isomer | enthalpy above the lowest of these (kJ/mol) |
| --- | --- |
| CN(C)CNC(=O)[C@@H](N)c1ccccc1 | 51 |
| CN(C)[C@@H](N)C(=O)NCc1ccccc1 | 43 |
| NCCNC(=O)[C@@H](N)Cc1ccccc1 | 1 |
| NC[C@@H](N)C(=O)NCCc1ccccc1 | 0 |

C13H26N2 (±1 kJ/mol)

| isomer | enthalpy above the lowest of these (kJ/mol) |
| --- | --- |
| C[C@@H]1CCCC[C@@H](N[C@H](N)C2CCC2)C1 | 2 |
| C[C@@H]1CCCC[C@@H](N[C@@H](N)C2CCC2)C1 | 2 |
| C[C@@H]1CCCC[C@H](N[C@@H](N)C2CCC2)C1 | 1 |
| C[C@@H]1CCCC[C@H](N[C@H](N)C2CCC2)C1 | 0 |

C10H16N2O (±2 kJ/mol)

| isomer | enthalpy above the lowest of these (kJ/mol) |
| --- | --- |
| CC(C)(C)CCOc1cccnn1 | 127 |
| CC(C)(C)c1ccnc(CCO)n1 | 0 |

C7H12OS (±0.8 kJ/mol)

| isomer | enthalpy above the lowest of these (kJ/mol) |
| --- | --- |
| C[S@@](=O)C/C=C/C1CC1 | 1 |
| C[S@@](=O)C/C=C\C1CC1 | 0 |

C7H14S (±0.8 kJ/mol)

| isomer | enthalpy above the lowest of these (kJ/mol) |
| --- | --- |
| CC(C)(C)[C@@H]1C[C@@H]1S | 14 |
| CC(C)(C)[C@@H]1C[C@H]1S | 0 |